# Heats of reaction (computed, gas phase, 298.15 K, ±0.6 kcal/mol)

reaction,heat of reaction (kcal/mol),Gibbs energy of reaction (kcal/mol)
CC1NC1CC(=O)O + CN -> CNC(=O)CC1NC1C + O,-7.7,-7.8
CC1NC1CC(=O)O + ClCl -> CC1(Cl)NC1CC(=O)O + Cl,-30.4,-30.4
CC1NC1CC(=O)O + ClCl -> CC1NC1(Cl)CC(=O)O + Cl,-29.7,-29.7
CC1NC1CC(=O)O -> CC1NC1C + O=C=O,-6.0,-17.3
CC1NC1CC(=O)O + C -> CCC1NC1C + O=CO,10.4,7.7
CC1NC1CC(=O)O + CO -> COC(=O)CC1NC1C + O,-4.1,-3.8